Proton affinities (calculated, gas phase, 298.15 K, ±2 kJ/mol)

C=CCC(=O)CN(C)C:

{"ion_formed": "C=CCC(=O)C[NH+](C)C", "atom": "N", "proton_affinity_kj_per_mol": 966}

Nc1cc2ccc(C3CC3)cc2o1:

{"ion_formed": "[NH3+]c1cc2ccc(C3CC3)cc2o1", "atom": "N", "proton_affinity_kj_per_mol": 855}

COCCC=CC(C)C:

{"ion_formed": "C[OH+]CCC=CC(C)C", "atom": "O", "proton_affinity_kj_per_mol": 851}

CC(=O)Oc1cccc(S(=O)(=O)NCCl)c1:

{"ion_formed": "CC(=[OH+])Oc1cccc(S(=O)(=O)NCCl)c1", "atom": "O", "proton_affinity_kj_per_mol": 840}
{"ion_formed": "CC(=O)Oc1cccc(S(=O)(=[OH+])NCCl)c1", "atom": "O", "proton_affinity_kj_per_mol": 811}

N#CC1CCC(=O)C(CO)C1:

{"ion_formed": "N#CC1CCC(=[OH+])C(CO)C1", "atom": "O", "proton_affinity_kj_per_mol": 851}
{"ion_formed": "[NH+]#CC1CCC(=O)C(CO)C1", "atom": "N", "proton_affinity_kj_per_mol": 788}

C=Cc1cccc(C(=O)OC)c1:

{"ion_formed": "C=Cc1cccc(C(=[OH+])OC)c1", "atom": "O", "proton_affinity_kj_per_mol": 850}

COC(=O)c1ccc2cccc(CN)c2c1:

{"ion_formed": "COC(=O)c1ccc2cccc(C[NH3+])c2c1", "atom": "N", "proton_affinity_kj_per_mol": 936}
{"ion_formed": "COC(=[OH+])c1ccc2cccc(CN)c2c1", "atom": "O", "proton_affinity_kj_per_mol": 881}

C=Cc1nc(Nc2cnns2)c(C#N)s1:

{"ion_formed": "C=Cc1nc(Nc2cn[nH+]s2)c(C#N)s1", "atom": "N", "proton_affinity_kj_per_mol": 915}
{"ion_formed": "C=Cc1nc(Nc2c[nH+]ns2)c(C#N)s1", "atom": "N", "proton_affinity_kj_per_mol": 914}
{"ion_formed": "C=Cc1[nH+]c(Nc2cnns2)c(C#N)s1", "atom": "N", "proton_affinity_kj_per_mol": 837}
{"ion_formed": "C=Cc1nc(Nc2cnns2)c(C#[NH+])s1", "atom": "N", "proton_affinity_kj_per_mol": 814}
{"ion_formed": "C=Cc1nc([NH2+]c2cnns2)c(C#N)s1", "atom": "N", "proton_affinity_kj_per_mol": 773}